Effects of one substituent (calculated, isolated molecules, 298.15 K, ±0.03 eV)

Addition of methanol to the carbonyl group with CO:

| substituent | molecule | product | reaction enthalpy (eV) |
| --- | --- | --- | --- |
| bromo | N#CC(O)CC(=O)CBr | COC(O)(CBr)CC(O)C#N | -0.550 |
| chloro | N#CC(O)CC(=O)CCl | COC(O)(CCl)CC(O)C#N | -0.444 |
| methoxy | COCC(=O)CC(O)C#N | COCC(O)(CC(O)C#N)OC | -0.439 |
| propargyl | C#CCCC(=O)CC(O)C#N | C#CCCC(O)(CC(O)C#N)OC | -0.410 |
| H | CC(=O)CC(O)C#N | COC(C)(O)CC(O)C#N | -0.407 |
| 4-methoxyphenyl | COc1ccc(CC(=O)CC(O)C#N)cc1 | COc1ccc(CC(O)(CC(O)C#N)OC)cc1 | -0.393 |
| methylthio | CSCC(=O)CC(O)C#N | COC(O)(CSC)CC(O)C#N | -0.350 |

Hydrolysis of the C(=O)-N bond with O:

| substituent | molecule | product | reaction enthalpy (eV) |
| --- | --- | --- | --- |
| nitro | C#CCC(=O)Nc1cccc([N+](=O)[O-])c1 | C#CCC(=O)O + Nc1cccc([N+](=O)[O-])c1 | 0.206 |
| trifluoromethyl | C#CCC(=O)Nc1cccc(C(F)(F)F)c1 | C#CCC(=O)O + Nc1cccc(C(F)(F)F)c1 | 0.213 |
| chloro | C#CCC(=O)Nc1cccc(Cl)c1 | C#CCC(=O)O + Nc1cccc(Cl)c1 | 0.214 |
| bromo | C#CCC(=O)Nc1cccc(Br)c1 | C#CCC(=O)O + Nc1cccc(Br)c1 | 0.215 |
| fluoro | C#CCC(=O)Nc1cccc(F)c1 | C#CCC(=O)O + Nc1cccc(F)c1 | 0.221 |
| formyl | C#CCC(=O)Nc1cccc(C=O)c1 | C#CCC(=O)O + Nc1cccc(C=O)c1 | 0.225 |
| ethynyl | C#CCC(=O)Nc1cccc(C#C)c1 | C#CCC(=O)O + C#Cc1cccc(N)c1 | 0.228 |
| carboxy | C#CCC(=O)Nc1cccc(C(=O)O)c1 | C#CCC(=O)O + Nc1cccc(C(=O)O)c1 | 0.231 |
| H | C#CCC(=O)Nc1ccccc1 | C#CCC(=O)O + Nc1ccccc1 | 0.237 |
| methoxycarbonyl | C#CCC(=O)Nc1cccc(C(=O)OC)c1 | C#CCC(=O)O + COC(=O)c1cccc(N)c1 | 0.238 |
| acetyl | C#CCC(=O)Nc1cccc(C(C)=O)c1 | C#CCC(=O)O + CC(=O)c1cccc(N)c1 | 0.238 |
| hydroxymethyl | C#CCC(=O)Nc1cccc(CO)c1 | C#CCC(=O)O + Nc1cccc(CO)c1 | 0.240 |
| phenyl | C#CCC(=O)Nc1cccc(-c2ccccc2)c1 | C#CCC(=O)O + Nc1cccc(-c2ccccc2)c1 | 0.242 |
| cyclopropyl | C#CCC(=O)Nc1cccc(C2CC2)c1 | C#CCC(=O)O + Nc1cccc(C2CC2)c1 | 0.246 |
| methyl | C#CCC(=O)Nc1cccc(C)c1 | C#CCC(=O)O + Cc1cccc(N)c1 | 0.246 |
| vinyl | C#CCC(=O)Nc1cccc(C=C)c1 | C#CCC(=O)O + C=Cc1cccc(N)c1 | 0.248 |
| isopropyl | C#CCC(=O)Nc1cccc(C(C)C)c1 | C#CCC(=O)O + CC(C)c1cccc(N)c1 | 0.259 |
| amino | C#CCC(=O)Nc1cccc(N)c1 | C#CCC(=O)O + Nc1cccc(N)c1 | 0.263 |
| tert-butyl | C#CCC(=O)Nc1cccc(C(C)(C)C)c1 | C#CCC(=O)O + CC(C)(C)c1cccc(N)c1 | 0.263 |
| dimethylamino | C#CCC(=O)Nc1cccc(N(C)C)c1 | C#CCC(=O)O + CN(C)c1cccc(N)c1 | 0.279 |

Proton affinity:

| substituent | molecule | product | proton affinity (eV) |
| --- | --- | --- | --- |
| nitro | CC(C)(C)c1c[nH]c([N+](=O)[O-])n1 | CC(C)(C)c1c[nH]c([N+](=O)[O-])[nH+]1 | 9.311 |
| trifluoromethyl | CC(C)(C)c1c[nH]c(C(F)(F)F)n1 | CC(C)(C)c1c[nH]c(C(F)(F)F)[nH+]1 | 9.553 |
| formyl | CC(C)(C)c1c[nH]c(C=O)n1 | CC(C)(C)c1c[nH]c(C=O)[nH+]1 | 9.601 |
| fluoro | CC(C)(C)c1c[nH]c(F)n1 | CC(C)(C)c1c[nH]c(F)[nH+]1 | 9.603 |
| carbamoyl | CC(C)(C)c1c[nH]c(C(N)=O)n1 | CC(C)(C)c1c[nH]c(C(N)=O)[nH+]1 | 9.621 |
| acetyl | CC(=O)c1nc(C(C)(C)C)c[nH]1 | CC(=O)c1[nH]cc(C(C)(C)C)[nH+]1 | 9.748 |
| chloro | CC(C)(C)c1c[nH]c(Cl)n1 | CC(C)(C)c1c[nH]c(Cl)[nH+]1 | 9.777 |
| hydroxy | CC(C)(C)c1c[nH]c(O)n1 | CC(C)(C)c1c[nH]c(O)[nH+]1 | 9.821 |
| bromo | CC(C)(C)c1c[nH]c(Br)n1 | CC(C)(C)c1c[nH]c(Br)[nH+]1 | 9.828 |
| methoxycarbonyl | COC(=O)c1nc(C(C)(C)C)c[nH]1 | COC(=O)c1[nH]cc(C(C)(C)C)[nH+]1 | 9.962 |
| acetamido | CC(=O)Nc1nc(C(C)(C)C)c[nH]1 | CC(=O)Nc1[nH]cc(C(C)(C)C)[nH+]1 | 10.049 |
| acetoxy | CC(=O)Oc1nc(C(C)(C)C)c[nH]1 | CC(=O)Oc1[nH]cc(C(C)(C)C)[nH+]1 | 10.068 |
| methylthio | CSc1nc(C(C)(C)C)c[nH]1 | CSc1[nH]cc(C(C)(C)C)[nH+]1 | 10.093 |
| amino | CC(C)(C)c1c[nH]c(N)n1 | CC(C)(C)c1c[nH]c(N)[nH+]1 | 10.213 |
| methyl | Cc1nc(C(C)(C)C)c[nH]1 | Cc1[nH]cc(C(C)(C)C)[nH+]1 | 10.222 |
| cyclopropyl | CC(C)(C)c1c[nH]c(C2CC2)n1 | CC(C)(C)c1c[nH]c(C2CC2)[nH+]1 | 10.261 |
| ethyl | CCc1nc(C(C)(C)C)c[nH]1 | CCc1[nH]cc(C(C)(C)C)[nH+]1 | 10.285 |
| isopropyl | CC(C)c1nc(C(C)(C)C)c[nH]1 | CC(C)c1[nH]cc(C(C)(C)C)[nH+]1 | 10.307 |
| tert-butyl | CC(C)(C)c1c[nH]c(C(C)(C)C)n1 | CC(C)(C)c1c[nH]c(C(C)(C)C)[nH+]1 | 10.345 |
| dimethylamino | CN(C)c1nc(C(C)(C)C)c[nH]1 | CN(C)c1[nH]cc(C(C)(C)C)[nH+]1 | 10.444 |